Calculated geometry (isolated molecules, Å, at the energy minimum):

32
C10H18O2S2
S -2.19 -1.63 1.48
H -2.08 3.04 0.37
H -0.43 -2.49 2.80
H 2.21 -1.56 -1.38
H 1.26 -0.62 -2.52
H -0.44 -3.20 1.15
C 2.47 1.75 -0.99
H 1.46 -0.17 0.48
H 2.96 1.85 -0.03
C 0.98 1.48 -0.77
H -2.34 1.23 1.86
O -2.88 -1.19 2.66
H 2.64 2.67 -1.55
H -0.43 -0.12 1.71
H -3.01 0.67 0.33
C -1.04 -2.88 1.99
C -2.08 0.95 0.84
H -1.66 -3.70 2.34
H 0.44 1.65 -1.71
S 0.24 2.56 0.46
C 0.95 -0.02 -0.48
C -0.43 -0.66 -0.38
C -1.16 -0.28 0.91
H -1.04 -0.39 -1.25
H 3.18 0.70 -2.78
H 3.90 0.12 -1.29
C 1.84 -0.56 -1.59
H -1.57 2.04 -0.97
C -1.50 2.16 0.11
C 2.97 0.48 -1.73
O -2.93 -2.13 0.36
H -0.31 -1.74 -0.44
SMILES: CS(=O)(=O)[C@@H]1CCS[C@H]2CCC[C@@H]2C1

32
C10H18O2S2
S -1.08 -1.45 -1.60
H 0.77 -2.80 0.29
H -2.65 1.28 -2.48
O 1.92 1.52 1.73
H 4.42 0.89 0.67
S 2.14 0.61 0.64
H 1.52 -1.22 1.86
H -2.40 1.59 1.75
C 0.71 -1.67 -1.52
C -3.05 1.68 -0.35
C -0.34 -0.38 1.25
H 3.94 -0.43 1.77
H -0.94 -1.29 1.27
H 1.18 -0.80 -1.98
C -2.42 0.98 0.85
H -0.34 0.03 2.26
H -0.45 0.82 -1.74
C -1.01 0.64 0.35
H -3.30 -0.07 -1.57
H 2.32 -2.18 -0.21
H -4.13 1.79 -0.27
H -0.43 1.57 0.38
O 1.97 1.08 -0.71
H -2.96 0.06 1.06
C 1.11 -0.82 0.93
C -2.63 0.78 -1.51
C 1.26 -1.92 -0.12
H 4.00 -0.71 -0.01
C 3.79 0.01 0.78
C -1.21 0.30 -1.15
H -2.62 2.68 -0.46
H 0.92 -2.54 -2.14
SMILES: CS(=O)(=O)[C@@H]1CCS[C@H]2CCC[C@H]2C1

27
C11H13NOS
H 2.49 -1.80 -1.17
C 1.44 0.57 -0.66
H -2.22 1.66 -0.03
H -2.55 -1.79 1.80
C -2.32 -0.87 -0.64
H -0.09 -0.34 -1.90
H -0.25 -2.55 -0.63
C -1.21 2.47 1.77
C -1.62 1.47 0.85
N -3.09 -0.72 -1.49
H 2.18 0.84 -2.70
H 0.65 -1.79 0.69
H -0.03 2.47 3.64
C 2.44 0.30 -1.79
O -1.79 -2.11 1.31
C -0.03 -1.59 -0.15
C 0.63 -0.66 -1.14
C -1.17 0.22 1.19
H 0.94 1.54 -0.62
H 1.81 -1.64 -2.81
H -1.46 3.51 1.69
S -0.25 0.26 2.65
C 1.91 -1.15 -1.84
H 1.88 0.37 0.32
H 3.50 0.45 -1.59
C -0.46 1.95 2.79
C -1.34 -1.08 0.45
SMILES: N#C[C@@](O)(CC1CCC1)c1cccs1

29
C10H18S
C -1.09 0.74 0.72
C 0.63 -2.01 -1.87
H 2.12 1.70 0.54
H 2.19 -3.12 -0.74
C 1.05 0.17 -0.53
C 1.96 -2.17 -1.18
H 0.89 -0.55 2.20
H -0.88 0.53 -1.43
H -3.62 -0.35 -0.21
H -1.34 -0.31 0.88
H 2.79 0.08 0.74
S -2.65 1.66 0.70
H 2.81 -1.64 -1.60
H 1.60 0.44 -1.44
C 0.88 -1.33 -0.55
H -0.09 2.31 1.78
H 0.39 -1.77 0.30
C -0.27 1.24 1.90
C -0.30 0.90 -0.58
H -3.13 0.77 -1.51
H -0.13 1.97 -0.74
H -0.03 -2.86 -1.89
C 1.86 0.64 0.68
H -0.83 1.12 2.83
H 0.60 -1.38 -2.75
H -4.58 1.10 -0.55
C 1.07 0.51 1.98
H 1.66 0.90 2.82
C -3.57 0.70 -0.52
SMILES: CS[C@@H]1CCC[C@@H](C2CC2)C1

29
C10H18S
H -2.57 -1.71 0.19
C 0.51 -0.46 0.37
C -2.68 -1.13 1.09
H 0.89 3.22 -0.93
H 2.06 -2.84 -1.77
H 1.80 -3.10 -0.03
H -1.32 2.44 -0.05
H 2.36 1.59 0.21
H -0.03 2.16 1.11
S 3.09 -1.09 -0.47
C 1.89 1.32 -0.74
C 0.63 2.16 -0.94
H -1.46 0.30 2.24
H -3.51 0.59 -0.05
H 0.94 -0.21 1.35
H 1.14 -0.46 -1.68
H 0.25 -1.52 0.39
H -3.88 0.63 1.73
H -1.20 0.10 -0.80
C -0.42 1.86 0.13
H -2.94 -1.69 1.97
C 1.54 -0.17 -0.70
C -0.76 0.37 0.17
H 3.38 -3.41 -0.74
C -3.24 0.26 0.94
C 2.51 -2.77 -0.78
H 0.21 1.95 -1.92
C -1.78 0.07 1.23
H 2.61 1.51 -1.52
SMILES: CS[C@@H]1CCC[C@H](C2CC2)C1

20
C6H9FO4
H 0.14 0.07 -1.64
O 2.46 -1.68 -0.69
H 2.16 -2.52 -2.78
F -0.83 -2.15 1.28
H -2.75 2.25 0.15
C 1.46 -1.54 -1.36
H -2.01 2.71 1.67
C 0.24 -0.77 -0.96
H 0.16 -0.90 2.50
C 0.33 -0.25 0.47
C 0.26 -1.33 1.51
O 1.33 -2.06 -2.59
C -0.66 1.89 0.26
O 0.31 2.28 -0.35
O -0.78 0.63 0.72
H -0.64 -1.40 -1.08
H 1.26 0.31 0.60
C -1.87 2.70 0.60
H -1.74 3.71 0.22
H 1.16 -1.95 1.45
SMILES: CC(=O)O[C@@H](CF)CC(=O)O